Conformers of CC(=O)OCNc1cccc(C=O)c1 (calculated, gas phase, atoms numbered as in the SMILES, hydrogens last, ±0.1 kcal/mol):

conformer,shape,ΔE (kcal/mol)
1,C1-C2-O4-C5 180°; C2-O4-C5-N6 -69°; O4-C5-N6-C7 -65°; C5-N6-C7-C8 170°; C10-C11-C12-O13 -180°,0.00
2,C1-C2-O4-C5 177°; C2-O4-C5-N6 -69°; O4-C5-N6-C7 -63°; C5-N6-C7-C8 -16°; C10-C11-C12-O13 179°,0.44
3,C1-C2-O4-C5 178°; C2-O4-C5-N6 -70°; O4-C5-N6-C7 -64°; C5-N6-C7-C8 174°; C10-C11-C12-O13 1°,0.57
4,C1-C2-O4-C5 177°; C2-O4-C5-N6 -119°; O4-C5-N6-C7 68°; C5-N6-C7-C8 -160°; C10-C11-C12-O13 -1°,2.07
5,C1-C2-O4-C5 179°; C2-O4-C5-N6 -174°; O4-C5-N6-C7 66°; C5-N6-C7-C8 14°; C10-C11-C12-O13 1°,3.05